Isomers, calculated (isolated molecules, 298.15 K):

**C13H19N3S (±0.3 kcal/mol)**

isomer: ΔH relative to the lowest isomer listed (kcal/mol)
C(=C/n1nccn1)/[C@H]1SCC[C@H]2CCCC[C@H]21: 1.3
C(=C/n1nccn1)/[C@H]1SCC[C@@H]2CCCC[C@@H]21: 1.2
C(=C\n1nccn1)/[C@H]1SCC[C@H]2CCCC[C@H]21: 0.5
C(=C/n1nccn1)/[C@H]1SCC[C@@H]2CCCC[C@H]21: 0.0

**C15H17N7S (±0.3 kcal/mol)**

CNc1nc(/N=N\[C@H]2CCCNC2)cc2c1ccc1snnc12: 6.7
CNc1nc(/N=N/[C@H]2CCCNC2)cc2c1ccc1snnc12: 0.0

**C14H14FNO2 (±0.8 kcal/mol)**

CO/C(Cc1ccco1)=N/Cc1ccc(F)cc1: 31.9
Fc1ccc(COCOCc2ccncc2)cc1: 25.7
CN(Cc1ccc(F)cc1)C(=O)Cc1ccco1: 14.0
CO[C@](O)(Cc1ccncc1)c1ccc(F)cc1: 9.9
O[C@H](Cc1ccncc1)[C@H](O)c1ccc(F)cc1: 6.5
N[C@](O)(Cc1ccc(F)cc1)Oc1ccccc1: 0.0

**C4H7ClO (±0.3 kcal/mol)**

ClC[C@H]1CCO1: 21.5
CC[C@H]1O[C@@H]1Cl: 20.7
OC[C@H]1C[C@H]1Cl: 20.2
C[C@H]1O[C@@H]1CCl: 19.6
O[C@H]1C[C@H]1CCl: 18.4
O[C@H](Cl)C1CC1: 14.8
C=C(C)[C@H](O)Cl: 6.6
Cl[C@H]1CCCO1: 0.0

**C3H6O2S (±0.3 kcal/mol)**

OC[C@H]1O[C@@H]1S: 25.7
O[C@H](S)[C@H]1CO1: 25.2
COC(=S)CO: 7.9
O=C[C@H](S)CO: 3.5
CC(=S)OCO: 0.0

**C9H6ClF3O (±0.2 kcal/mol)**

FC(F)(F)[C@H]1O[C@H]1c1ccc(Cl)cc1: 2.8
FC(F)(F)[C@H]1O[C@@H]1c1ccc(Cl)cc1: 0.0